Calculated bonds broken and formed (isolated molecules, 298.15 K, bond dissociation enthalpies in kJ/mol, ±2 kJ/mol)

Nc1cncnc1 + hydrogen fluoride (F) -> NF + pyrimidine (c1cncnc1); broken N-C in Nc1cncnc1 439, F-H in hydrogen fluoride (F) 570; formed N-F in NF 292, C-H in pyrimidine (c1cncnc1) 477; ΔH 1009 - 769 = 240 kJ/mol

Nc1ncc(CO)cn1 + hydrogen chloride (Cl) -> Nc1ncc(CCl)cn1 + water (O); broken C-O in Nc1ncc(CO)cn1 341, Cl-H in hydrogen chloride (Cl) 431; formed C-Cl in Nc1ncc(CCl)cn1 300, O-H in water (O) 496; ΔH 772 - 796 = -24 kJ/mol

O=Cc1cncnc1 + hydrogen peroxide (OO) -> O=Cc1cnc(O)nc1 + water (O); broken C-H in O=Cc1cncnc1 458, O-O in hydrogen peroxide (OO) 210; formed C-O in O=Cc1cnc(O)nc1 500, H-O in water (O) 496; ΔH 668 - 996 = -328 kJ/mol

O=Cc1ncc(O)cn1 + methane (C) -> COc1cnc(C=O)nc1 + hydrogen ([H][H]); broken O-H in O=Cc1ncc(O)cn1 378, C-H in methane (C) 438; formed O-C in COc1cnc(C=O)nc1 286, H-H in hydrogen ([H][H]) 435; ΔH 816 - 721 = 95 kJ/mol

O=[N+]([O-])c1cncnc1 + chloromethane (CCl) -> Cc1ncc([N+](=O)[O-])cn1 + hydrogen chloride (Cl); broken C-H in O=[N+]([O-])c1cncnc1 461, C-Cl in chloromethane (CCl) 350; formed C-C in Cc1ncc([N+](=O)[O-])cn1 438, H-Cl in hydrogen chloride (Cl) 431; ΔH 811 - 869 = -58 kJ/mol

OCc1cncnc1 + chlorine (ClCl) -> OC(Cl)c1cncnc1 + hydrogen chloride (Cl); broken C-H in OCc1cncnc1 348, Cl-Cl in chlorine (ClCl) 242; formed C-Cl in OC(Cl)c1cncnc1 293, H-Cl in hydrogen chloride (Cl) 431; ΔH 590 - 724 = -134 kJ/mol